# Reaction enthalpies from bond strengths, computed (isolated molecules, 298.15 K, bond dissociation enthalpies in kJ/mol, machine-learned potential, ±3 kJ/mol)

C#CCC1C(=O)NC(=O)C1Br + chlorine, ClCl → O=C1NC(=O)C(Br)C1Cl + chloromethylacetylene, C#CCCl
Broken: C-C in C#CCC1C(=O)NC(=O)C1Br 306.8, Cl-Cl in chlorine, ClCl 242.0
Formed: C-Cl in O=C1NC(=O)C(Br)C1Cl 307.8, C-Cl in chloromethylacetylene, C#CCCl 291.3
ΔH = 548.8 - 599.1 = -50.3 kJ/mol

C#CCC1C(=O)NC(=O)C1C(F)(F)F + water, O → O=C1NC(=O)C(C(F)(F)F)C1CO + acetylene, C#C
Broken: C-C in C#CCC1C(=O)NC(=O)C1C(F)(F)F 528.5, O-H in water, O 496.4
Formed: C-O in O=C1NC(=O)C(C(F)(F)F)C1CO 402.9, C-H in acetylene, C#C 557.2
ΔH = 1024.9 - 960.1 = 64.8 kJ/mol

C=C(C)C1C(=O)NC(=O)C1c1ccc(N)cc1 + hydrogen bromide, Br → NBr + C=C(C)C1C(=O)NC(=O)C1c1ccccc1
Broken: N-C in C=C(C)C1C(=O)NC(=O)C1c1ccc(N)cc1 437.8, Br-H in hydrogen bromide, Br 364.7
Formed: N-Br in NBr 217.8, C-H in C=C(C)C1C(=O)NC(=O)C1c1ccccc1 472.9
ΔH = 802.5 - 690.7 = 111.8 kJ/mol